## Calculated geometry (gas phase, Å, at the energy minimum)

### CP(C)N[C@H]1CNC[C@@H](N)[C@H]1N(N)CO, C8H22N5OP

Rotational constants (GHz): 0.803, 0.368, 0.303

37
C8H22N5OP
O 3.065 -1.390 0.434
H -1.407 1.297 0.874
H 1.131 -1.861 1.018
H -1.306 -0.656 -3.182
H 1.535 -0.666 -2.478
H 1.711 0.958 3.430
C -3.889 -0.547 -1.980
P -2.558 0.606 -1.485
C 1.296 1.209 1.334
H -1.310 -1.163 -0.665
N -1.791 -0.349 -0.298
H 2.781 -0.265 -1.503
N -0.181 0.180 3.062
N 1.797 -0.088 -1.688
C -0.990 -0.439 2.017
C 1.191 0.417 2.637
H 1.699 -0.544 2.535
C -0.958 0.316 0.688
H 1.704 -2.493 -0.532
H 2.781 1.803 0.053
H -2.022 -0.495 2.358
H 3.134 -0.475 0.770
H -4.384 -0.163 -2.873
H -0.534 0.899 -2.815
C 1.707 -1.623 0.125
N 2.704 1.342 0.952
C -1.490 0.400 -2.970
H -0.606 1.059 3.333
H -3.495 -1.541 -2.197
H -1.979 0.850 -3.835
H -4.623 -0.621 -1.180
H 0.831 2.187 1.522
H 3.202 1.909 1.626
H -0.651 -1.468 1.878
C 0.478 0.595 0.183
N 1.041 -0.540 -0.561
H 0.387 1.362 -0.587

### CO/C(CS(C)(=O)=O)=N\CSC, C6H13NO3S2

Rotational constants (GHz): 1.044, 0.481, 0.386

25
C6H13NO3S2
C -1.552 2.629 1.685
C 1.027 -2.905 0.275
H 1.850 0.452 -1.372
N 0.750 0.621 0.845
H 0.387 -0.321 2.726
H -1.906 0.785 -2.534
H 0.727 -3.672 0.980
H -1.463 0.600 -0.806
C 0.911 -0.501 0.268
S -0.053 -0.549 -2.310
H -2.590 2.930 1.565
H 2.106 -2.952 0.134
O 0.652 -1.668 0.889
H -1.085 3.254 2.443
H 0.503 -3.045 -0.666
O 0.476 -0.264 -3.610
O -0.760 -1.777 -2.080
H -0.530 1.711 -1.864
C -1.093 0.783 -1.812
C 0.232 0.618 2.198
S -1.554 0.902 2.200
H 1.958 -1.319 -1.474
C 1.332 -0.481 -1.173
H -1.030 2.743 0.738
H 0.704 1.428 2.751

### CC(C)COC(=O)/C=C/CF, C8H13FO2

Rotational constants (GHz): 2.822, 0.397, 0.373

24
C8H13FO2
H 1.234 0.503 2.299
O 1.516 -0.315 -0.897
H -1.016 0.235 -1.720
H -1.771 -1.795 -2.930
C -0.857 -1.414 -0.398
H -3.121 -1.977 -1.806
H -2.121 0.905 0.420
O -0.101 -0.732 0.618
C -2.453 -1.252 -2.276
C -2.655 0.333 -0.337
C 3.693 1.771 2.203
H -3.346 -0.341 0.173
H 4.658 1.293 2.375
H -1.495 -2.105 0.153
H 3.388 0.982 0.177
C 2.929 1.044 1.157
H -3.245 1.027 -0.935
C 1.740 0.476 1.347
H 3.870 2.804 1.897
C -1.698 -0.456 -1.220
H -3.062 -0.593 -2.893
F 3.010 1.796 3.403
H -0.172 -1.973 -1.033
C 1.075 -0.217 0.222

### CN(C)C/C(=N/O)P(C)C, C6H15N2OP

Rotational constants (GHz): 1.606, 0.814, 0.618

25
C6H15N2OP
N -0.020 0.433 -1.605
N 0.352 -2.136 0.494
H -0.216 -3.671 1.384
C -0.430 -0.328 3.185
H 1.581 -0.893 -1.133
H -0.003 1.769 -3.205
H -0.990 2.385 1.991
P -1.049 0.038 1.491
C -0.738 -0.587 -2.352
H 0.651 1.831 1.630
C 0.166 -0.868 0.453
O -0.408 -2.739 1.513
C 0.906 -0.168 -0.654
H -0.058 -1.216 -2.947
H 1.195 2.097 -1.948
H -1.292 -1.230 -1.672
H 0.656 -0.257 3.250
H 1.459 0.770 -3.099
C -0.395 1.749 1.335
H -1.445 -0.106 -3.026
H -0.745 -1.319 3.496
H 1.517 0.633 -0.234
H -0.871 0.411 3.854
C 0.698 1.309 -2.512
H -0.521 2.092 0.311

### CC(=O)[C@@H]1C=C[C@H]([S@](C)=O)C=C1, C9H12O2S

Rotational constants (GHz): 1.605, 0.531, 0.508

24
C9H12O2S
C 0.888 -0.242 1.069
H -2.289 -1.474 0.361
H -0.712 1.002 -1.724
O -0.237 -1.466 -1.753
C -0.139 1.915 -1.569
H 1.329 1.751 1.559
S -0.851 2.873 -0.232
C -1.825 0.518 0.793
H 1.910 -0.565 1.224
H -2.860 0.832 0.740
H 0.894 1.688 -1.318
O 0.161 3.883 0.162
H -0.182 2.548 -2.451
H 1.082 -3.766 -0.356
H 1.808 -2.960 -1.762
C 0.316 -1.824 -0.739
H -1.101 2.167 1.947
C 0.571 1.038 1.265
C -0.807 1.566 1.081
C 1.448 -2.816 -0.749
C -1.509 -0.760 0.588
H -0.050 -2.131 1.330
C -0.108 -1.285 0.635
H 2.261 -2.491 -0.101

### CC[C@H]1CCC[C@H]1C1CC1, C10H18

Rotational constants (GHz): 1.660, 1.105, 0.752

28
C10H18
H 2.754 -0.702 0.399
C -0.150 0.352 -0.926
H 0.087 0.240 -1.991
C -0.825 -1.878 1.653
C 0.234 -0.889 1.263
H -2.093 2.367 -1.276
H 2.166 1.547 0.964
H -2.107 1.275 -2.656
C -1.662 0.301 -0.772
C 2.076 -0.220 -0.305
H 0.263 0.022 1.849
H -1.498 -1.620 2.456
H -0.040 2.014 0.451
H 0.521 -1.710 -0.672
C -2.370 1.365 -1.602
C 0.617 -2.141 1.997
H 0.433 2.450 -1.177
H -1.266 -2.469 0.863
C 0.640 -0.739 -0.183
H 1.134 -2.905 1.433
H 2.446 -0.418 -1.312
C 0.494 1.658 -0.432
H 0.913 -2.063 3.032
H -2.022 -0.689 -1.063
H 2.672 1.851 -0.682
H -3.453 1.276 -1.519
C 1.956 1.299 -0.076
H -1.919 0.425 0.282